## Reaction thermochemistry (computed, gas phase, 298.15 K, from a machine-learned potential, ±0.8 kcal/mol)

reaction: type, reaction enthalpy (kcal/mol), ΔG (kcal/mol)
CC(=O)N1CCOC1 + C → CC + O=CN1CCOC1: exchange of groups with methane, 9.0, 8.3
N#Cc1ccc(C2C=C(CC(=O)O)C2)cc1 + CO → COC(=O)CC1=CC(c2ccc(C#N)cc2)C1 + O: esterification with methanol, -5.1, -3.7
NC(NO)c1nn[nH]n1 + ClCl → NC(Cl)(NO)c1nn[nH]n1 + Cl: chlorination of a saturated carbon, -31.4, -30.6
Cc1ccc2ccc(C(N)=O)cc2n1 + ClCl → Cc1ccc2c(Cl)cc(C(N)=O)cc2n1 + Cl: chlorination of the aromatic ring, -29.0, -28.4
CC(=O)OC1CC(C2CC2)CCC1=O + O → CC(=O)O + O=C1CCC(C2CC2)CC1O: hydrolysis of the C(=O)-O bond, 0.5, -1.0
COc1cccc(S(C)(=O)=O)c1Br + ClCl → COc1ccc(Cl)c(S(C)(=O)=O)c1Br + Cl: chlorination of the aromatic ring, -18.4, -17.8